Tautomers (computed, isolated molecules, 298.15 K, machine-learned potential, ±0.018 eV)

| tautomer A | tautomer B | ΔH (A to B) (eV) | ΔG (A to B) (eV) | B at equilibrium (%) |
| --- | --- | --- | --- | --- |
| C=C(O)C=CC(F)(F)F | CC(=O)C=CC(F)(F)F | -0.334 | -0.359 | >99 |